Calculated conformers (isolated molecules, atoms numbered as in the SMILES, hydrogens last, ±0.1 kcal/mol)

CC/C=C/C(=O)CCC#N

conformer  shape                                                                     energy above the lowest (kcal/mol)
1          C1-C2-C3-C4 0°; C3-C4-C5-O6 -180°; C4-C5-C7-C8 -180°; C5-C7-C8-C9 -180°   0.00
2          C1-C2-C3-C4 -119°; C3-C4-C5-O6 -180°; C4-C5-C7-C8 180°; C5-C7-C8-C9 180°  0.07
3          C1-C2-C3-C4 0°; C3-C4-C5-O6 0°; C4-C5-C7-C8 -180°; C5-C7-C8-C9 180°       0.20
4          C1-C2-C3-C4 119°; C3-C4-C5-O6 0°; C4-C5-C7-C8 180°; C5-C7-C8-C9 -180°     0.37
5          C1-C2-C3-C4 -2°; C3-C4-C5-O6 177°; C4-C5-C7-C8 -170°; C5-C7-C8-C9 71°     1.11

CC/C=C\C(=O)CCC#N

conformer  shape                                                                    energy above the lowest (kcal/mol)
1          C1-C2-C3-C4 91°; C3-C4-C5-O6 -14°; C4-C5-C7-C8 -179°; C5-C7-C8-C9 -179°  0.00
2          C1-C2-C3-C4 92°; C3-C4-C5-O6 -17°; C4-C5-C7-C8 -172°; C5-C7-C8-C9 71°    0.76

CC/C=C/C(=O)CCOC

conformer  shape                                                                                        energy above the lowest (kcal/mol)
1          C1-C2-C3-C4 119°; C3-C4-C5-O6 179°; C4-C5-C7-C8 -179°; C5-C7-C8-O9 180°; C7-C8-O9-C10 -180°  0.00
2          C1-C2-C3-C4 119°; C3-C4-C5-O6 0°; C4-C5-C7-C8 179°; C5-C7-C8-O9 -180°; C7-C8-O9-C10 -180°    0.35
3          C1-C2-C3-C4 2°; C3-C4-C5-O6 -176°; C4-C5-C7-C8 158°; C5-C7-C8-O9 -73°; C7-C8-O9-C10 172°     0.55
4          C1-C2-C3-C4 121°; C3-C4-C5-O6 -177°; C4-C5-C7-C8 159°; C5-C7-C8-O9 -74°; C7-C8-O9-C10 172°   0.56
5          C1-C2-C3-C4 118°; C3-C4-C5-O6 176°; C4-C5-C7-C8 -159°; C5-C7-C8-O9 73°; C7-C8-O9-C10 -171°   0.57

CC/C=C/C(=O)CF

conformer  shape                                                 energy above the lowest (kcal/mol)
1          C1-C2-C3-C4 -1°; C3-C4-C5-O6 0°; C4-C5-C7-F8 0°       0.00
2          C1-C2-C3-C4 119°; C3-C4-C5-O6 0°; C4-C5-C7-F8 0°      0.20
3          C1-C2-C3-C4 -1°; C3-C4-C5-O6 167°; C4-C5-C7-F8 -38°   1.33
4          C1-C2-C3-C4 -119°; C3-C4-C5-O6 0°; C4-C5-C7-F8 -179°  1.87
5          C1-C2-C3-C4 0°; C3-C4-C5-O6 180°; C4-C5-C7-F8 -180°   2.03

CC/C=C\C(=O)CF

conformer  shape                                                energy above the lowest (kcal/mol)
1          C1-C2-C3-C4 -91°; C3-C4-C5-O6 14°; C4-C5-C7-F8 0°    0.00
2          C1-C2-C3-C4 115°; C3-C4-C5-O6 5°; C4-C5-C7-F8 1°     0.44
3          C1-C2-C3-C4 90°; C3-C4-C5-O6 -13°; C4-C5-C7-F8 179°  1.43

CC/C=C/C(=O)COC(C)=O

conformer  shape                                                                                        energy above the lowest (kcal/mol)
1          C1-C2-C3-C4 0°; C3-C4-C5-O6 3°; C4-C5-C7-O8 179°; C5-C7-O8-C9 -74°; C7-O8-C9-C10 173°        0.00
2          C1-C2-C3-C4 120°; C3-C4-C5-O6 -180°; C4-C5-C7-O8 -179°; C5-C7-O8-C9 -75°; C7-O8-C9-C10 172°  0.15
3          C1-C2-C3-C4 0°; C3-C4-C5-O6 8°; C4-C5-C7-O8 17°; C5-C7-O8-C9 71°; C7-O8-C9-C10 180°          0.91
4          C1-C2-C3-C4 120°; C3-C4-C5-O6 6°; C4-C5-C7-O8 19°; C5-C7-O8-C9 71°; C7-O8-C9-C10 180°        1.20
5          C1-C2-C3-C4 120°; C3-C4-C5-O6 -158°; C4-C5-C7-O8 32°; C5-C7-O8-C9 62°; C7-O8-C9-C10 -178°    1.52